Computed geometry and vibrations of COC(CS)(OC)B(O)O, C4H11BO4S (gas phase, Å, at the energy minimum):

Vibrational wavenumbers, cm⁻¹: 64, 100, 110, 115, 142, 173, 186, 194, 247, 268, 295, 317, 354, 386, 439, 522, 591, 656, 668, 694, 712, 747, 815, 927, 972, 1057, 1077, 1091, 1099, 1133, 1164, 1182, 1186, 1220, 1224, 1269, 1296, 1415, 1466, 1468, 1480, 1485, 1507, 1509, 1517, 1525, 2715, 3019, 3034, 3074, 3090, 3108, 3135, 3144, 3149, 3741, 3816
Zero-point energy: 437.2 kJ/mol
Entropy at 298.15 K (vibrations below 60 cm^-1 counted as 60): 452.9 J/(mol K)
Rotational constants (GHz): 1.256, 0.984, 0.777

21
COC(CS)(OC)B(O)O
H -0.5532 -0.6868 -3.0589
H -1.5008 0.2257 -1.8652
O 2.6099 -0.5441 -0.0442
O -0.5107 1.0232 0.1883
H 0.9828 0.0021 2.5860
S -1.2839 -0.7246 2.5739
H -1.5385 -1.5546 -1.8718
B 1.5597 -0.3035 0.7730
C 0.3341 2.0446 -0.3191
C -0.9135 -0.6760 -2.0344
C -0.9509 -1.1693 0.8472
H -1.7704 0.4909 2.3040
C 0.0630 -0.2689 0.1448
H -1.8944 -1.1535 0.3062
H 2.2845 -0.7084 -0.9346
O 1.8015 -0.0663 2.0805
H 0.6122 1.8468 -1.3551
O 0.2396 -0.6966 -1.2038
H -0.2313 2.9696 -0.2656
H -0.5803 -2.1932 0.8658
H 1.2407 2.1430 0.2830